Conformers of C=CO[C@@H](/C=C\C1CCC1)c1ccco1, calculated (gas phase, atoms numbered as in the SMILES, hydrogens last, machine-learned potential, ±0.4 kJ/mol)

conformer: shape | relative energy (kJ/mol)
1: C1-C2-O3-C4 -3°; C2-O3-C4-C5 73°; O3-C4-C5-C6 37°; C5-C6-C7-C8 143°; O3-C4-C11-C12 108° | 0.0
2: C1-C2-O3-C4 -3°; C2-O3-C4-C5 73°; O3-C4-C5-C6 46°; C5-C6-C7-C8 145°; O3-C4-C11-C12 2° | 0.9
3: C1-C2-O3-C4 0°; C2-O3-C4-C5 162°; O3-C4-C5-C6 -120°; C5-C6-C7-C8 72°; O3-C4-C11-C12 125° | 1.2
4: C1-C2-O3-C4 0°; C2-O3-C4-C5 165°; O3-C4-C5-C6 -158°; C5-C6-C7-C8 152°; O3-C4-C11-C12 129° | 1.8
5: C1-C2-O3-C4 3°; C2-O3-C4-C5 164°; O3-C4-C5-C6 -140°; C5-C6-C7-C8 178°; O3-C4-C11-C12 -32° | 2.9